**Calculated conformers (gas phase, atoms numbered as in the SMILES, hydrogens last, ±0.1 kcal/mol)**

**NCCC(=O)C[C@H](O)[C@H]1CO1**

conformer: shape, ΔE (kcal/mol)
1: H12-N1-C2-C3 168°; N1-C2-C3-C4 65°; C2-C3-C4-O5 8°; C3-C4-C6-C7 -165°; C4-C6-C7-O8 -64°; hydrogen bond O8-H···O5 2.06 Å, 0.00
2: H12-N1-C2-C3 -168°; N1-C2-C3-C4 -65°; C2-C3-C4-O5 -6°; C3-C4-C6-C7 175°; C4-C6-C7-O8 -170°; hydrogen bond O8-H···O11 2.16 Å, 0.47
3: H12-N1-C2-C3 -167°; N1-C2-C3-C4 -65°; C2-C3-C4-O5 -9°; C3-C4-C6-C7 159°; C4-C6-C7-O8 61°; hydrogen bond O8-H···O5 2.02 Å, 0.48
4: H12-N1-C2-C3 -171°; N1-C2-C3-C4 -67°; C2-C3-C4-O5 -1°; C3-C4-C6-C7 106°; C4-C6-C7-O8 -63°, 0.50
5: H12-N1-C2-C3 -175°; N1-C2-C3-C4 177°; C2-C3-C4-O5 5°; C3-C4-C6-C7 -166°; C4-C6-C7-O8 -63°; hydrogen bond O8-H···O5 2.06 Å, 1.60

**NCCC(=O)C[C@H](O)CC(=O)O**

1: H13-N1-C2-C3 83°; N1-C2-C3-C4 -58°; C2-C3-C4-O5 -20°; C3-C4-C6-C7 -145°; C4-C6-C7-O8 -159°; hydrogen bond O12-H···N1 1.81 Å, 0.00
2: H13-N1-C2-C3 74°; N1-C2-C3-C4 -67°; C2-C3-C4-O5 -1°; C3-C4-C6-C7 -173°; C4-C6-C7-O8 -61°; hydrogen bond O8-H···O5 2.06 Å, 0.43
3: H13-N1-C2-C3 167°; N1-C2-C3-C4 65°; C2-C3-C4-O5 7°; C3-C4-C6-C7 -178°; C4-C6-C7-O8 -170°; hydrogen bond O8-H···O11 2.08 Å, 0.49
4: H13-N1-C2-C3 54°; N1-C2-C3-C4 -65°; C2-C3-C4-O5 84°; C3-C4-C6-C7 172°; C4-C6-C7-O8 -169°; hydrogen bond O8-H···O11 2.08 Å, 2.27
5: H13-N1-C2-C3 64°; N1-C2-C3-C4 55°; C2-C3-C4-O5 -133°; C3-C4-C6-C7 164°; C4-C6-C7-O8 61°; hydrogen bond O8-H···O5 2.04 Å, 2.43

**NCCC(=O)C[C@H](O)CCl**

1: H11-N1-C2-C3 75°; N1-C2-C3-C4 -67°; C2-C3-C4-O5 -4°; C3-C4-C6-C7 -175°; C4-C6-C7-O8 -61°; hydrogen bond O8-H···O5 2.06 Å, 0.00
2: H11-N1-C2-C3 89°; N1-C2-C3-C4 70°; C2-C3-C4-O5 46°; C3-C4-C6-C7 95°; C4-C6-C7-O8 -64°; hydrogen bond O8-H···N1 1.91 Å, 0.19
3: H11-N1-C2-C3 62°; N1-C2-C3-C4 -64°; C2-C3-C4-O5 -10°; C3-C4-C6-C7 161°; C4-C6-C7-O8 61°; hydrogen bond O8-H···O5 2.03 Å, 0.98
4: H11-N1-C2-C3 169°; N1-C2-C3-C4 66°; C2-C3-C4-O5 5°; C3-C4-C6-C7 -174°; C4-C6-C7-O8 -169°, 1.03
5: H11-N1-C2-C3 -73°; N1-C2-C3-C4 67°; C2-C3-C4-O5 1°; C3-C4-C6-C7 -102°; C4-C6-C7-O8 56°, 1.22

**NCCC(=O)C[C@H](O)Cc1ccccc1**

1: H16-N1-C2-C3 156°; N1-C2-C3-C4 -71°; C2-C3-C4-O5 -45°; C3-C4-C6-C7 -90°; C4-C6-C7-O8 59°; hydrogen bond O8-H···N1 1.96 Å, 0.00
2: H16-N1-C2-C3 -168°; N1-C2-C3-C4 -66°; C2-C3-C4-O5 -6°; C3-C4-C6-C7 -174°; C4-C6-C7-O8 -61°; hydrogen bond O8-H···O5 2.06 Å, 0.31
3: H16-N1-C2-C3 -78°; N1-C2-C3-C4 -69°; C2-C3-C4-O5 -54°; C3-C4-C6-C7 -62°; C4-C6-C7-O8 -54°; hydrogen bond O8-H···N1 1.93 Å, 0.56
4: H16-N1-C2-C3 -169°; N1-C2-C3-C4 -68°; C2-C3-C4-O5 3°; C3-C4-C6-C7 -172°; C4-C6-C7-O8 -61°; hydrogen bond O8-H···O5 2.06 Å, 0.88
5: H16-N1-C2-C3 -75°; N1-C2-C3-C4 65°; C2-C3-C4-O5 9°; C3-C4-C6-C7 -166°; C4-C6-C7-O8 -62°; hydrogen bond O8-H···O5 2.06 Å, 0.93